Computed geometry and vibrations (isolated molecules, Å, at the energy minimum):

**OCC/C=C\[C@H]1C[C@H]1Oc1ccccc1, C13H16O2**

Harmonic vibrations (cm^-1): 16, 34, 46, 53, 116, 126, 160, 212, 247, 266, 307, 351, 397, 410, 419, 429, 509, 527, 570, 602, 620, 649, 702, 765, 771, 787, 818, 832, 835, 866, 897, 903, 916, 978, 996, 997, 1008, 1013, 1020, 1046, 1052, 1064, 1082, 1096, 1102, 1132, 1167, 1170, 1182, 1189, 1208, 1226, 1245, 1284, 1290, 1328, 1337, 1355, 1357, 1382, 1401, 1426, 1460, 1490, 1491, 1493, 1519, 1531, 1639, 1652, 1702, 3008, 3046, 3096, 3106, 3142, 3148, 3150, 3169, 3183, 3190, 3190, 3204, 3211, 3220, 3247, 3796
Zero-point energy: 164.9 kcal/mol
Entropy at 298.15 K (vibrations below 60 cm^-1 counted as 60): 498.8 J/(mol K)
Rotational constants (GHz): 1.134, 0.314, 0.269

31
OCC/C=C\[C@H]1C[C@H]1Oc1ccccc1 C13H16O2
O 0.25 0.98 4.08
C -0.19 2.20 3.52
C -0.12 2.18 1.99
C -1.04 1.14 1.43
C -0.71 -0.11 1.09
C 0.63 -0.71 1.18
C 0.75 -2.19 1.50
C 1.06 -1.71 0.13
O 0.15 -2.09 -0.85
C 0.05 -1.27 -1.94
C 0.74 -0.07 -2.07
C 0.56 0.69 -3.23
C -0.29 0.26 -4.24
C -0.97 -0.94 -4.09
C -0.81 -1.71 -2.95
H -0.27 0.28 3.68
H -1.21 2.44 3.84
H 0.48 2.97 3.91
H -0.41 3.17 1.62
H 0.91 2.00 1.69
H -2.08 1.43 1.32
H -1.49 -0.77 0.71
H 1.42 -0.08 1.57
H 1.56 -2.51 2.13
H -0.18 -2.73 1.61
H 2.09 -1.69 -0.20
H 1.39 0.29 -1.29
H 1.10 1.62 -3.33
H -0.42 0.86 -5.13
H -1.64 -1.29 -4.87
H -1.33 -2.65 -2.82

**CO[C@H]1CC[C@H](O[C@H](/C(=N/O)N(C)C)[C@H]2CCOC2)O1, C13H24N2O5**

Harmonic vibrations (cm^-1): 21, 32, 40, 47, 62, 64, 75, 84, 97, 121, 135, 162, 169, 198, 213, 227, 240, 269, 278, 282, 303, 327, 347, 354, 385, 398, 425, 428, 486, 550, 594, 627, 670, 693, 720, 738, 782, 805, 857, 874, 899, 918, 929, 945, 966, 971, 974, 980, 987, 999, 1021, 1059, 1067, 1092, 1096, 1119, 1129, 1132, 1138, 1148, 1150, 1164, 1176, 1186, 1194, 1196, 1207, 1239, 1246, 1250, 1254, 1270, 1294, 1314, 1328, 1349, 1351, 1352, 1360, 1369, 1390, 1392, 1395, 1404, 1409, 1417, 1423, 1457, 1478, 1480, 1484, 1490, 1493, 1497, 1498, 1504, 1513, 1522, 1528, 1537, 1540, 1700, 2994, 3008, 3011, 3014, 3023, 3034, 3047, 3048, 3063, 3071, 3072, 3083, 3086, 3087, 3089, 3096, 3100, 3117, 3148, 3148, 3149, 3156, 3158, 3848
Zero-point energy: 239.0 kcal/mol
Entropy at 298.15 K (vibrations below 60 cm^-1 counted as 60): 644.0 J/(mol K)
Rotational constants (GHz): 0.404, 0.236, 0.186

44
CO[C@H]1CC[C@H](O[C@H](/C(=N/O)N(C)C)[C@H]2CCOC2)O1 C13H24N2O5
C -2.22 3.79 1.84
O -0.91 3.59 2.32
C -0.08 2.99 1.38
C 1.30 2.81 1.99
C 1.16 1.45 2.66
C 0.31 0.70 1.65
O 1.17 0.15 0.69
C 0.51 -0.52 -0.37
C -0.29 -1.73 0.10
N 0.37 -2.55 0.83
O -0.41 -3.63 1.30
N -1.56 -1.87 -0.44
C -2.53 -0.82 -0.20
C -2.15 -3.17 -0.67
C 1.58 -0.92 -1.36
C 1.05 -1.58 -2.63
C 2.21 -1.36 -3.58
O 2.72 -0.07 -3.26
C 2.33 0.28 -1.93
O -0.54 1.68 1.06
H -2.77 4.32 2.61
H -2.21 4.39 0.92
H -2.72 2.84 1.63
H -0.10 3.57 0.45
H 1.52 3.62 2.68
H 2.05 2.77 1.21
H 0.62 1.53 3.60
H 2.10 0.94 2.83
H -0.33 -0.08 2.06
H -0.18 0.17 -0.86
H 0.23 -4.10 1.85
H -3.12 -1.03 0.70
H -3.21 -0.74 -1.05
H -2.04 0.14 -0.05
H -2.68 -3.56 0.21
H -2.85 -3.08 -1.50
H -1.37 -3.88 -0.94
H 2.27 -1.60 -0.85
H 0.16 -1.06 -2.98
H 0.80 -2.63 -2.49
H 1.92 -1.35 -4.63
H 2.98 -2.12 -3.43
H 1.68 1.16 -1.97
H 3.22 0.53 -1.35